Calculated geometry of N#Cc1cccc(/N=C/C2CCCCC2)c1OC(F)(F)F, C15H15F3N2O (isolated molecules, Å, at the energy minimum):

Rotational constants (GHz): 0.560, 0.194, 0.161

36
N#Cc1cccc(/N=C/C2CCCCC2)c1OC(F)(F)F
N 2.7889 -3.4078 3.8790
C 2.2038 -3.3788 2.8805
C 1.5048 -3.3776 1.6296
C 1.4163 -4.5522 0.8846
C 0.7671 -4.5343 -0.3428
C 0.2191 -3.3576 -0.8295
C 0.3201 -2.1640 -0.1110
N -0.2624 -0.9975 -0.6315
C 0.4950 0.0064 -0.8283
C -0.0223 1.3267 -1.2945
C 0.3926 2.4047 -0.2823
C -0.0752 3.7831 -0.7351
C -1.5813 3.8017 -0.9712
C -1.9923 2.7258 -1.9710
C -1.5275 1.3444 -1.5211
C 0.9460 -2.1959 1.1358
O 1.0947 -1.0243 1.8715
C 0.0977 -0.7268 2.7440
F -0.0628 -1.6679 3.6669
F -1.0745 -0.5686 2.1356
F 0.4241 0.4050 3.3352
H 1.8545 -5.4585 1.2738
H 0.6907 -5.4423 -0.9224
H -0.2934 -3.3341 -1.7804
H 1.5714 -0.0488 -0.6313
H 0.4881 1.5565 -2.2397
H -0.0564 2.1643 0.6864
H 1.4758 2.3931 -0.1439
H 0.4387 4.0469 -1.6644
H 0.2047 4.5321 0.0065
H -1.8951 4.7857 -1.3216
H -2.0945 3.6229 -0.0217
H -3.0747 2.7272 -2.1039
H -1.5538 2.9558 -2.9472
H -2.0227 1.0725 -0.5854
H -1.8047 0.5822 -2.2493